Enthalpies of isomers (calculated, gas phase, 298.15 K)

C13H23N5O3 (±0.013 eV):

isomer	enthalpy above the lowest of these (eV)
CC(=O)NCOC(C)(C)CC(C)(C)c1[nH]nnc1/C=N\O	0.168
CC(=O)NCOC(C)(C)CC(C)(C)c1[nH]nnc1/C=N/O	0.000

C18H20N4O (±0.014 eV):

isomer	enthalpy above the lowest of these (eV)
O=C(Nc1ccccn1)[C@H]1CC[C@H]2Cc3cnncc3C[C@@H]2C1	0.030
O=C(Nc1ccccn1)[C@H]1CC[C@H]2Cc3cnncc3C[C@H]2C1	0.094
O=C(Nc1ccccn1)[C@H]1CC[C@@H]2Cc3cnncc3C[C@@H]2C1	0.101
O=C(Nc1ccccn1)[C@H]1CC[C@@H]2Cc3cnncc3C[C@H]2C1	0.000

C15H17N3S (±0.04 eV):

isomer	enthalpy above the lowest of these (eV)
N[C@H](/N=N/c1cccc2ccccc12)[C@H]1CCSC1	0.000
CSc1cccc(/C=C/N2CCc3[nH]ncc3C2)c1	0.316

C12H12FNO2 (±0.011 eV):

isomer	enthalpy above the lowest of these (eV)
CC(=O)N/C=C/[C@H](C=O)c1ccc(F)cc1	0.111
CC(=O)N/C=C\[C@H](C=O)c1ccc(F)cc1	0.000